Computed bond dissociation enthalpy by substituent (isolated molecules, 298.15 K, ±0.5 kcal/mol):

substituent	molecule	product	bond dissociation enthalpy (kcal/mol)
4-pyridyl	O=C(O)C(Cc1ccncc1)c1ccco1	O=C(O)[C](Cc1ccncc1)c1ccco1 + [H]	78.3
nitro	O=C(O)C(C[N+](=O)[O-])c1ccco1	O=C(O)[C](C[N+](=O)[O-])c1ccco1 + [H]	78.2
methyl	CCC(C(=O)O)c1ccco1	CC[C](C(=O)O)c1ccco1 + [H]	81.4
bromo	O=C(O)C(CBr)c1ccco1	O=C(O)[C](CBr)c1ccco1 + [H]	77.0
carboxymethyl	O=C(O)CCC(C(=O)O)c1ccco1	O=C(O)CC[C](C(=O)O)c1ccco1 + [H]	78.3
H	CC(C(=O)O)c1ccco1	C[C](C(=O)O)c1ccco1 + [H]	81.4
hydroxy	O=C(O)C(CO)c1ccco1	O=C(O)[C](CO)c1ccco1 + [H]	79.6

substituent	molecule	product	bond dissociation enthalpy (kcal/mol)
silyl	CP(C)CC(=O)OC(=O)C[SiH3]	CP(C)CC(=O)O[C]=O + [CH2][SiH3]	88.1
cyclobutyl	CP(C)CC(=O)OC(=O)CC1CCC1	CP(C)CC(=O)O[C]=O + [CH2]C1CCC1	89.7
amino	CP(C)CC(=O)OC(=O)CN	CP(C)CC(=O)O[C]=O + [CH2]N	83.7
cyano	CP(C)CC(=O)OC(=O)CC#N	CP(C)CC(=O)O[C]=O + [CH2]C#N	79.3
methylthio	CSCC(=O)OC(=O)CP(C)C	[CH2]SC + CP(C)CC(=O)O[C]=O	82.5
propynyl	CC#CCC(=O)OC(=O)CP(C)C	[CH2]C#CC + CP(C)CC(=O)O[C]=O	75.9
H	CC(=O)OC(=O)CP(C)C	[CH3] + CP(C)CC(=O)O[C]=O	91.2

substituent	molecule	product	bond dissociation enthalpy (kcal/mol)
methoxy	COc1cccc(CCC=O)c1	COc1cccc([CH]CC=O)c1 + [H]	88.3
carboxy	O=CCCc1cccc(C(=O)O)c1	O=CC[CH]c1cccc(C(=O)O)c1 + [H]	89.5
methylsulfonyl	CS(=O)(=O)c1cccc(CCC=O)c1	CS(=O)(=O)c1cccc([CH]CC=O)c1 + [H]	89.0
phenyl	O=CCCc1cccc(-c2ccccc2)c1	O=CC[CH]c1cccc(-c2ccccc2)c1 + [H]	88.5
methylthio	CSc1cccc(CCC=O)c1	CSc1cccc([CH]CC=O)c1 + [H]	88.7
isopropyl	CC(C)c1cccc(CCC=O)c1	CC(C)c1cccc([CH]CC=O)c1 + [H]	88.0
mercapto	O=CCCc1cccc(S)c1	O=CC[CH]c1cccc(S)c1 + [H]	89.0
fluoro	O=CCCc1cccc(F)c1	O=CC[CH]c1cccc(F)c1 + [H]	88.0
chloro	O=CCCc1cccc(Cl)c1	O=CC[CH]c1cccc(Cl)c1 + [H]	88.2
carbamoyl	NC(=O)c1cccc(CCC=O)c1	NC(=O)c1cccc([CH]CC=O)c1 + [H]	89.5
ethyl	CCc1cccc(CCC=O)c1	CCc1cccc([CH]CC=O)c1 + [H]	88.1
methyl	Cc1cccc(CCC=O)c1	Cc1cccc([CH]CC=O)c1 + [H]	88.0